Calculated positions (Å) and forces (kJ/mol/Å, ±0.9), one bond to hydrogen stretched or pressed. Atoms in the order of the SMILES, hydrogens last

molecule,bond,relaxed length (Å),length (Å),"force on H, away from its neighbour (kJ/mol/Å)",energy above the relaxed shape (kJ/mol)
CC(=O)CCC(=O)/N=C\B(O)O,C5–H19,1.086,1.195,-260.4,15.7
CC#C[C@H]1CSCS1,C4–H12,1.091,1.200,-250.2,15.1
O=C[C@H](/C=C\O)[C@H]1CO1,C8–H17,1.080,1.297,-398.7,52.9
C=C(C)[C@H](C=O)/C=C\Br,C3–H14,1.086,1.412,-439.6,96.5
O=C(CCl)NCS,N5–H10,1.006,0.925,461.7,17.1
F/C=C\C=C\[SiH3],C5–H10,1.087,1.306,-385.0,51.6

## CC(=O)CCC(=O)/N=C\B(O)O

22
positions, forces
C -0.161 -2.956 -2.167 1.6 2.4 -2.6
C 0.677 -1.793 -1.711 0.2 0.0 -0.4
O 1.770 -1.557 -2.174 0.2 -1.3 -0.1
C 0.081 -0.890 -0.646 9.2 8.0 -3.5
C -0.190 0.495 -1.246 202.1 87.2 -80.7
C -0.788 1.385 -0.189 9.7 7.3 -3.4
O -1.913 1.213 0.245 -1.5 -2.5 -0.7
N 0.016 2.454 0.198 -0.4 1.2 1.9
C 0.472 2.595 1.386 0.0 1.1 -0.5
B 0.269 1.615 2.625 -1.0 -2.7 0.7
O 1.261 1.630 3.549 0.5 2.3 -2.4
O -0.816 0.826 2.786 0.9 1.6 -0.5
H 0.327 -3.472 -2.988 -0.1 -0.6 0.4
H -0.313 -3.640 -1.333 -0.8 -1.8 2.4
H -1.147 -2.604 -2.473 -0.4 -0.2 -0.3
H 0.809 -0.805 0.163 -0.8 -0.7 -0.6
H -0.841 -1.305 -0.243 -2.8 -0.2 0.1
H -0.915 0.412 -2.057 5.2 3.5 -4.6
H 0.824 0.961 -1.674 -221.3 -102.0 91.8
H 1.065 3.495 1.543 -0.6 -0.4 0.4
H 1.080 1.041 4.284 -0.6 -1.9 2.2
H -1.473 0.940 2.085 0.4 -0.4 0.5

## CC#C[C@H]1CSCS1

16
positions, forces
C -1.835 0.394 -2.453 -0.6 2.6 -2.0
C -0.839 -0.090 -1.505 1.7 -1.4 2.8
C -0.017 -0.493 -0.718 9.7 -8.2 2.2
C 0.975 -0.933 0.257 114.3 -173.7 -81.9
C 1.934 0.188 0.659 4.4 -6.6 -6.4
S 1.078 1.314 1.801 -0.8 0.0 -0.1
C -0.250 0.166 2.285 -2.4 0.3 -0.2
S 0.210 -1.503 1.806 3.5 -4.5 -4.9
H -1.532 1.352 -2.872 -0.7 -1.2 0.5
H -1.965 -0.312 -3.271 0.3 -0.3 0.4
H -2.797 0.526 -1.962 -0.6 -0.1 -0.3
H 1.597 -1.867 -0.169 -130.4 194.4 88.3
H 2.804 -0.238 1.153 0.5 0.4 0.2
H 2.242 0.764 -0.212 -0.6 -1.4 1.4
H -1.178 0.459 1.798 1.6 -0.1 0.3
H -0.369 0.187 3.365 0.2 -0.3 -0.5

## O=C[C@H](/C=C\O)[C@H]1CO1

17
positions, forces
O 0.737 -2.225 -1.828 5.1 -2.6 -1.7
C -0.257 -1.673 -1.430 -5.6 2.4 2.0
C -0.313 -0.779 -0.210 1.2 -0.8 -0.9
C -1.059 0.483 -0.565 -0.8 0.9 -1.8
C -1.517 1.390 0.305 2.4 -0.9 2.6
O -1.315 1.410 1.637 -2.6 1.5 -1.5
C 1.062 -0.627 0.394 11.1 -7.4 -4.5
C 1.788 0.637 0.417 356.6 -18.0 45.8
O 1.114 0.157 1.599 12.8 13.2 -11.7
H -1.221 -1.792 -1.956 0.0 0.3 0.2
H -0.915 -1.334 0.526 0.3 -0.1 0.2
H -1.295 0.655 -1.607 -0.1 -0.2 -0.3
H -2.124 2.218 -0.032 -1.1 1.1 -0.1
H -0.522 0.883 1.839 0.9 -0.4 0.7
H 1.637 -1.541 0.451 -0.4 -0.6 -0.4
H 1.335 1.512 -0.029 17.2 4.7 2.2
H 3.082 0.624 0.505 -397.5 6.7 -30.9

## C=C(C)[C@H](C=O)/C=C\Br

18
positions, forces
C 0.550 2.071 0.047 3.1 0.8 2.9
C 0.013 0.902 -0.306 -10.1 38.6 -9.8
C -1.227 0.791 -1.142 -100.2 320.5 -109.1
C 0.673 -0.403 0.108 -1.4 -4.5 -2.0
C 1.346 -0.967 -1.129 -0.4 -3.1 -2.0
O 1.018 -1.983 -1.689 -0.4 1.3 0.3
C -0.282 -1.381 0.715 -3.5 -2.4 3.0
C -0.626 -1.424 1.997 2.1 0.7 -1.1
Br 0.050 -0.234 3.295 -0.6 -0.7 -1.0
H 0.107 3.007 -0.265 -0.6 -3.9 -1.2
H 1.432 2.118 0.670 1.6 -1.0 1.4
H -2.034 0.334 -0.570 -12.1 24.3 -5.4
H -1.057 0.159 -2.016 -7.2 24.1 -11.3
H -1.653 2.064 -1.581 130.1 -397.3 135.9
H 1.466 -0.158 0.819 -2.2 1.7 -0.7
H 2.165 -0.341 -1.521 1.3 0.6 0.2
H -0.724 -2.118 0.056 0.6 0.2 -0.2
H -1.316 -2.143 2.407 -0.2 0.0 0.1

## O=C(CCl)NCS

13
positions, forces
O -0.998 1.258 0.331 0.6 0.0 -0.2
C 0.013 0.737 -0.107 -6.3 7.8 1.1
C 1.224 1.618 -0.351 -0.4 -0.9 -1.1
Cl 2.684 0.779 -0.934 -2.5 -1.4 0.6
N 0.105 -0.574 -0.404 -405.5 172.2 95.1
C -0.995 -1.449 -0.092 -1.5 2.9 -1.7
S -1.154 -1.871 1.668 0.9 -1.0 1.0
H 0.954 2.367 -1.089 0.3 -0.7 0.9
H 1.475 2.110 0.582 -0.2 0.5 0.6
H 0.940 -0.926 -0.590 414.2 -180.1 -96.1
H -1.916 -0.980 -0.422 0.4 -0.7 0.4
H -0.859 -2.389 -0.618 0.6 0.4 -0.6
H -1.547 -0.648 2.040 -0.6 1.1 0.1

## F/C=C\C=C\[SiH3]

13
positions, forces
F 0.705 1.207 -2.843 -0.2 -0.7 0.3
C 0.449 2.028 -1.814 0.5 0.5 -3.0
C 0.147 1.562 -0.604 1.6 0.7 -1.5
C 0.063 0.152 -0.264 -6.1 28.0 19.7
C -0.239 -0.301 0.966 -58.6 231.4 245.8
Si -0.338 -2.105 1.371 -4.2 3.9 14.1
H 0.518 3.069 -2.088 0.1 0.4 0.0
H -0.042 2.297 0.166 -0.4 -3.1 0.6
H 0.258 -0.549 -1.067 -0.7 -4.7 3.6
H -0.465 0.586 1.897 66.8 -259.5 -276.5
H 0.642 -2.465 2.415 0.2 0.4 -0.9
H -1.681 -2.458 1.875 0.7 0.6 -1.0
H -0.056 -2.875 0.144 0.5 2.2 -1.0